# Bond strengths, calculated (gas phase, 298.15 K, ±0.5 kcal/mol)

## CS(=O)(=O)CNS(=O)(=O)CF

bond: radicals formed; bond dissociation enthalpy (kcal/mol)
C-S: C[S](=O)=O + [CH2]NS(=O)(=O)CF; 66.5
C-S: CS(=O)(=O)CN[S](=O)=O + [CH2]F; 72.1
C-S: [CH3] + O=[S](=O)CNS(=O)(=O)CF; 72.9
N-S: CS(=O)(=O)C[NH] + O=[S](=O)CF; 76.2
C-N: [CH2]S(C)(=O)=O + [NH]S(=O)(=O)CF; 93.9
C-H: CS(=O)(=O)[CH]NS(=O)(=O)CF + [H]; 95.7
C-H: CS(=O)(=O)CNS(=O)(=O)[CH]F + [H]; 101.3
N-H: CS(=O)(=O)C[N]S(=O)(=O)CF + [H]; 105.3
C-H: [CH2]S(=O)(=O)CNS(=O)(=O)CF + [H]; 105.5
C-F: [CH2]S(=O)(=O)NCS(C)(=O)=O + [F]; 108.6

## CS(=O)(=O)CNS(=O)(=O)CN

C-S: C[S](=O)=O + [CH2]NS(=O)(=O)CN; 67.3
C-S: CS(=O)(=O)CN[S](=O)=O + [CH2]N; 71.3
N-S: CS(=O)(=O)C[NH] + NC[S](=O)=O; 73.2
C-S: [CH3] + NCS(=O)(=O)NC[S](=O)=O; 73.2
C-N: [CH2]S(=O)(=O)NCS(C)(=O)=O + [NH2]; 90.2
C-N: [CH2]S(C)(=O)=O + [NH]S(=O)(=O)CN; 91.2
C-H: CS(=O)(=O)CNS(=O)(=O)[CH]N + [H]; 91.4
C-H: CS(=O)(=O)[CH]NS(=O)(=O)CN + [H]; 93.9
N-H: CS(=O)(=O)C[N]S(=O)(=O)CN + [H]; 103.8
N-H: CS(=O)(=O)CNS(=O)(=O)C[NH] + [H]; 104.2
C-H: [CH2]S(=O)(=O)CNS(=O)(=O)CN + [H]; 104.8

## CS(=O)(=O)CNS(=O)(=O)Cc1ccccc1

C-S: CS(=O)(=O)CN[S](=O)=O + [CH2]c1ccccc1; 66.7
C-S: C[S](=O)=O + [CH2]NS(=O)(=O)Cc1ccccc1; 69.1
C-S: [CH3] + O=[S](=O)CNS(=O)(=O)Cc1ccccc1; 72.9
N-S: CS(=O)(=O)C[NH] + O=[S](=O)Cc1ccccc1; 76.8
C-N: [CH2]S(C)(=O)=O + [NH]S(=O)(=O)Cc1ccccc1; 93.2
C-H: CS(=O)(=O)CNS(=O)(=O)[CH]c1ccccc1 + [H]; 93.5
C-H: CS(=O)(=O)[CH]NS(=O)(=O)Cc1ccccc1 + [H]; 94.2
C-H: [CH2]S(=O)(=O)CNS(=O)(=O)Cc1ccccc1 + [H]; 104.6
N-H: CS(=O)(=O)C[N]S(=O)(=O)Cc1ccccc1 + [H]; 106.1
C-C: [CH2]S(=O)(=O)NCS(C)(=O)=O + [c]1ccccc1; 107.5
C-H: CS(=O)(=O)CNS(=O)(=O)Cc1c[c]ccc1 + [H]; 113.1
C-H: CS(=O)(=O)CNS(=O)(=O)Cc1[c]cccc1 + [H]; 113.2
C-H: CS(=O)(=O)CNS(=O)(=O)Cc1cc[c]cc1 + [H]; 113.2

## CS(=O)(=O)CS(=O)(=O)NCC(F)(F)F

C-S: C[S](=O)=O + [CH2]S(=O)(=O)NCC(F)(F)F; 70.7
C-S: [CH2]S(C)(=O)=O + O=[S](=O)NCC(F)(F)F; 74.6
C-S: [CH3] + O=[S](=O)CS(=O)(=O)NCC(F)(F)F; 74.7
N-S: CS(=O)(=O)C[S](=O)=O + [NH]CC(F)(F)F; 78.1
C-N: CS(=O)(=O)CS([NH])(=O)=O + [CH2]C(F)(F)F; 91.7
C-C: [CH2]NS(=O)(=O)CS(C)(=O)=O + F[C](F)F; 92.6
C-H: CS(=O)(=O)CS(=O)(=O)N[CH]C(F)(F)F + [H]; 96.4
C-H: CS(=O)(=O)[CH]S(=O)(=O)NCC(F)(F)F + [H]; 103.0
C-H: [CH2]S(=O)(=O)CS(=O)(=O)NCC(F)(F)F + [H]; 105.0
N-H: CS(=O)(=O)CS(=O)(=O)[N]CC(F)(F)F + [H]; 106.3
C-F: CS(=O)(=O)CS(=O)(=O)NC[C](F)F + [F]; 127.4

## CS(=O)(=O)CS(=O)(=O)NCC=O

C-S: C[S](=O)=O + [CH2]S(=O)(=O)NCC=O; 72.0
C-S: [CH3] + O=CCNS(=O)(=O)C[S](=O)=O; 75.1
C-S: [CH2]S(C)(=O)=O + O=CCN[S](=O)=O; 75.4
C-C: [CH2]NS(=O)(=O)CS(C)(=O)=O + [CH]=O; 78.4
N-S: CS(=O)(=O)C[S](=O)=O + [NH]CC=O; 79.2
C-H: CS(=O)(=O)CS(=O)(=O)N[CH]C=O + [H]; 83.5
C-N: CS(=O)(=O)CS([NH])(=O)=O + [CH2]C=O; 85.2
C-H: CS(=O)(=O)CS(=O)(=O)NC[C]=O + [H]; 90.4
C-H: CS(=O)(=O)[CH]S(=O)(=O)NCC=O + [H]; 102.6
C-H: [CH2]S(=O)(=O)CS(=O)(=O)NCC=O + [H]; 104.8
N-H: CS(=O)(=O)CS(=O)(=O)[N]CC=O + [H]; 106.8

## CS(=O)(=O)CS(=O)(=O)NCCN

C-S: C[S](=O)=O + [CH2]S(=O)(=O)NCCN; 70.5
C-S: [CH2]S(C)(=O)=O + NCCN[S](=O)=O; 73.0
C-S: [CH3] + NCCNS(=O)(=O)C[S](=O)=O; 75.8
C-C: [CH2]NS(=O)(=O)CS(C)(=O)=O + [CH2]N; 78.5
N-S: CS(=O)(=O)C[S](=O)=O + [NH]CCN; 78.9
C-N: [CH2]CNS(=O)(=O)CS(C)(=O)=O + [NH2]; 86.4
C-H: CS(=O)(=O)CS(=O)(=O)NC[CH]N + [H]; 90.2
C-H: CS(=O)(=O)CS(=O)(=O)N[CH]CN + [H]; 93.2
C-N: CS(=O)(=O)CS([NH])(=O)=O + [CH2]CN; 93.7
N-H: CS(=O)(=O)CS(=O)(=O)NCC[NH] + [H]; 100.4
N-H: CS(=O)(=O)CS(=O)(=O)[N]CCN + [H]; 102.2
C-H: CS(=O)(=O)[CH]S(=O)(=O)NCCN + [H]; 102.8
C-H: [CH2]S(=O)(=O)CS(=O)(=O)NCCN + [H]; 104.4